Bond dissociation enthalpy by substituent (calculated, isolated molecules, 298.15 K, ±3 kJ/mol):

{"substituent": "4-fluorophenyl", "molecule": "O=C(O)N(c1ccc(F)cc1)c1ccco1", "product": "O=[C]N(c1ccc(F)cc1)c1ccco1 + [OH]", "bond_dissociation_enthalpy_kj_per_mol": 449.5}
{"substituent": "2-oxopropyl", "molecule": "CC(=O)CN(C(=O)O)c1ccco1", "product": "CC(=O)CN([C]=O)c1ccco1 + [OH]", "bond_dissociation_enthalpy_kj_per_mol": 453.3}
{"substituent": "trifluoromethoxy", "molecule": "O=C(O)N(OC(F)(F)F)c1ccco1", "product": "O=[C]N(OC(F)(F)F)c1ccco1 + [OH]", "bond_dissociation_enthalpy_kj_per_mol": 445.8}
{"substituent": "H", "molecule": "O=C(O)Nc1ccco1", "product": "O=[C]Nc1ccco1 + [OH]", "bond_dissociation_enthalpy_kj_per_mol": 459.3}
{"substituent": "fluoro", "molecule": "O=C(O)N(F)c1ccco1", "product": "O=[C]N(F)c1ccco1 + [OH]", "bond_dissociation_enthalpy_kj_per_mol": 455.5}